# Conformers, computed (isolated molecules, atoms numbered as in the SMILES, hydrogens last, ±0.1 kcal/mol)

## O=C(/C=C/[C@@H](O)Oc1ccccc1)CF

conformer: shape | relative energy (kcal/mol)
1: O1-C2-C3-C4 1°; C3-C4-C5-O6 -124°; C4-C5-O6-H19 56°; C4-C5-O7-C8 162°; C5-O7-C8-C9 16° | 0.00
2: O1-C2-C3-C4 -6°; C3-C4-C5-O6 12°; C4-C5-O6-H19 61°; C4-C5-O7-C8 162°; C5-O7-C8-C9 11° | 0.24
3: O1-C2-C3-C4 3°; C3-C4-C5-O6 110°; C4-C5-O6-H19 58°; C4-C5-O7-C8 162°; C5-O7-C8-C9 16° | 0.77
4: O1-C2-C3-C4 165°; C3-C4-C5-O6 13°; C4-C5-O6-H19 60°; C4-C5-O7-C8 162°; C5-O7-C8-C9 11° | 1.28

## O=C(/C=C\[C@@H](O)Oc1ccccc1)CF

1: O1-C2-C3-C4 27°; C3-C4-C5-O6 -61°; C4-C5-O6-H19 57°; C4-C5-O7-C8 161°; C5-O7-C8-C9 14°; hydrogen bond O6-H···O1 1.81 Å | 0.00
2: O1-C2-C3-C4 -16°; C3-C4-C5-O6 75°; C4-C5-O6-H19 -75°; C4-C5-O7-C8 163°; C5-O7-C8-C9 -170°; hydrogen bond O6-H···O1 2.02 Å | 0.10
3: O1-C2-C3-C4 -124°; C3-C4-C5-O6 -102°; C4-C5-O6-H19 56°; C4-C5-O7-C8 162°; C5-O7-C8-C9 19° | 1.20
4: O1-C2-C3-C4 -15°; C3-C4-C5-O6 73°; C4-C5-O6-H19 -75°; C4-C5-O7-C8 163°; C5-O7-C8-C9 10°; hydrogen bond O6-H···O1 2.01 Å | 1.48
5: O1-C2-C3-C4 -7°; C3-C4-C5-O6 97°; C4-C5-O6-H19 57°; C4-C5-O7-C8 162°; C5-O7-C8-C9 15° | 1.81

## O=C(Nc1nccc2c1CCN2)c1cncc2ccncc12

1: O1-C2-N3-C4 12°; C2-N3-C4-N5 136°; O1-C2-C13-C14 -135° | 0.00
2: O1-C2-N3-C4 6°; C2-N3-C4-N5 136°; O1-C2-C13-C14 -40° | 0.99
3: O1-C2-N3-C4 14°; C2-N3-C4-N5 135°; O1-C2-C13-C14 51° | 1.25
4: O1-C2-N3-C4 174°; C2-N3-C4-N5 137°; O1-C2-C13-C14 130° | 1.94
5: O1-C2-N3-C4 -180°; C2-N3-C4-N5 130°; O1-C2-C13-C14 -51° | 2.33